# Calculated bond dissociation enthalpy by substituent (isolated molecules, 298.15 K, from a machine-learned potential, ±0.5 kcal/mol)

{"substituent": "carbamoyl", "molecule": "C=Cc1ccc(C(N)=O)cn1", "product": "C=Cc1ccc(C(N)=O)[c]n1 + [H]", "bond_dissociation_enthalpy_kcal_per_mol": 104.1}
{"substituent": "tert-butyl", "molecule": "C=Cc1ccc(C(C)(C)C)cn1", "product": "C=Cc1ccc(C(C)(C)C)[c]n1 + [H]", "bond_dissociation_enthalpy_kcal_per_mol": 104.8}
{"substituent": "acetamido", "molecule": "C=Cc1ccc(NC(C)=O)cn1", "product": "C=Cc1ccc(NC(C)=O)[c]n1 + [H]", "bond_dissociation_enthalpy_kcal_per_mol": 105.2}
{"substituent": "acetyl", "molecule": "C=Cc1ccc(C(C)=O)cn1", "product": "C=Cc1ccc(C(C)=O)[c]n1 + [H]", "bond_dissociation_enthalpy_kcal_per_mol": 105.7}
{"substituent": "isopropyl", "molecule": "C=Cc1ccc(C(C)C)cn1", "product": "C=Cc1ccc(C(C)C)[c]n1 + [H]", "bond_dissociation_enthalpy_kcal_per_mol": 105.8}
{"substituent": "hydroxymethyl", "molecule": "C=Cc1ccc(CO)cn1", "product": "C=Cc1ccc(CO)[c]n1 + [H]", "bond_dissociation_enthalpy_kcal_per_mol": 106.4}
{"substituent": "mercapto", "molecule": "C=Cc1ccc(S)cn1", "product": "C=Cc1ccc(S)[c]n1 + [H]", "bond_dissociation_enthalpy_kcal_per_mol": 106.5}
{"substituent": "benzyl", "molecule": "C=Cc1ccc(Cc2ccccc2)cn1", "product": "C=Cc1ccc(Cc2ccccc2)[c]n1 + [H]", "bond_dissociation_enthalpy_kcal_per_mol": 106.6}